**Conformers, computed (gas phase, atoms numbered as in the SMILES, hydrogens last, ±0.1 kcal/mol)**

CS[C@H]1C=C[C@H](c2ccc(Cl)cc2)C=C1:

| conformer | shape | energy above the lowest (kcal/mol) |
| --- | --- | --- |
| 1 | C1-S2-C3-C4 -63°; C5-C6-C7-C8 118° | 0.00 |
| 2 | C1-S2-C3-C4 159°; C5-C6-C7-C8 118° | 2.60 |

C[Si](C)(C)[C@H]1C=C[C@H](C2CCC2)C=C1:

| conformer | shape | energy above the lowest (kcal/mol) |
| --- | --- | --- |
| 1 | C1-Si2-C5-C6 -62°; C7-C8-C9-C10 171° | 0.00 |
| 2 | C1-Si2-C5-C6 -62°; C7-C8-C9-C10 54° | 1.00 |
| 3 | C1-Si2-C5-C6 59°; C7-C8-C9-C10 69° | 1.07 |
| 4 | C1-Si2-C5-C6 59°; C7-C8-C9-C10 -174° | 1.60 |

C[Si](C)(C)[C@H]1C=C[C@@H](CC#N)C=C1:

| conformer | shape | energy above the lowest (kcal/mol) |
| --- | --- | --- |
| 1 | C1-Si2-C5-C6 -62°; C7-C8-C9-C10 -60° | 0.00 |
| 2 | C1-Si2-C5-C6 176°; C7-C8-C9-C10 63° | 1.17 |